Reaction thermochemistry (calculated, gas phase, 298.15 K, ±0.03 eV)

reaction: ΔH (eV) | ΔG (eV)
COCc1ccnc(-c2ccncc2)n1 + chlorine, ClCl -> ClCOCc1ccnc(-c2ccncc2)n1 + hydrogen chloride, Cl: -1.360 | -1.314
COCc1ccnc(-c2ccncc2)n1 + chlorine, ClCl -> COCc1ccnc(-c2ccnc(Cl)c2)n1 + hydrogen chloride, Cl: -1.340 | -1.312
COCc1ccnc(-c2ccncc2)n1 + methane, C -> dimethyl ether, COC + Cc1ccnc(-c2ccncc2)n1: 0.196 | 0.105
COCc1ccnc(-c2ccncc2)n1 + nitric acid, O[N+](=O)[O-] -> COCc1ccnc(-c2ccnc([N+](=O)[O-])c2)n1 + water, O: -1.263 | -1.197
COCc1ccnc(-c2ccncc2)n1 + chlorine, ClCl -> COC(Cl)c1ccnc(-c2ccncc2)n1 + hydrogen chloride, Cl: -1.369 | -1.324
COCc1ccnc(-c2ccncc2)n1 + chlorine, ClCl -> COCc1cc(Cl)nc(-c2ccncc2)n1 + hydrogen chloride, Cl: -1.340 | -1.316
COCc1ccnc(-c2ccncc2)n1 + nitric acid, O[N+](=O)[O-] -> COCc1cc([N+](=O)[O-])nc(-c2ccncc2)n1 + water, O: -1.165 | -1.105
COCc1nccc(C(=O)OC)n1 + chlorine, ClCl -> COCc1nc(Cl)cc(C(=O)OC)n1 + hydrogen chloride, Cl: -1.313 | -1.288
COCc1nccc(C(=O)OC)n1 + water, O -> methanol, CO + COCc1nccc(C(=O)O)n1: 0.061 | 0.026
COCc1nccc(C(=O)OC)n1 + nitric acid, O[N+](=O)[O-] -> COCc1ncc([N+](=O)[O-])c(C(=O)OC)n1 + water, O: -0.916 | -0.854
COCc1nccc(C(=O)OC)n1 + chlorine, ClCl -> COCc1ncc(Cl)c(C(=O)OC)n1 + hydrogen chloride, Cl: -1.026 | -1.009
COCc1nccc(C(=O)OC)n1 + chlorine, ClCl -> COCc1nccc(C(=O)OCCl)n1 + hydrogen chloride, Cl: -1.191 | -1.161
COCc1nccc(C(=O)OC)n1 + chlorine, ClCl -> COC(=O)c1ccnc(C(Cl)OC)n1 + hydrogen chloride, Cl: -1.394 | -1.357
COCc1nccc(C(=O)OC)n1 + nitric acid, O[N+](=O)[O-] -> COCc1nc(C(=O)OC)cc([N+](=O)[O-])n1 + water, O: -1.115 | -1.055
COCc1nccc(Cl)n1 + chlorine, ClCl -> COCc1nc(Cl)cc(Cl)n1 + hydrogen chloride, Cl: -1.301 | -1.276
COCc1nccc(Cl)n1 + chlorine, ClCl -> COCc1ncc(Cl)c(Cl)n1 + hydrogen chloride, Cl: -1.121 | -1.098
COCc1nccc(Cl)n1 + methane, C -> dimethyl ether, COC + Cc1nccc(Cl)n1: 0.054 | -0.040
COCc1nccc(Cl)n1 + chlorine, ClCl -> ClCOCc1nccc(Cl)n1 + hydrogen chloride, Cl: -1.416 | -1.374
COCc1nccc(Cl)n1 + nitric acid, O[N+](=O)[O-] -> COCc1ncc([N+](=O)[O-])c(Cl)n1 + water, O: -0.865 | -0.810
COCc1nccc(Cl)n1 + chlorine, ClCl -> COC(Cl)c1nccc(Cl)n1 + hydrogen chloride, Cl: -1.389 | -1.357
COCc1nccc(Cl)n1 + nitric acid, O[N+](=O)[O-] -> COCc1nc(Cl)cc([N+](=O)[O-])n1 + water, O: -1.101 | -1.041